Electron affinities of radicals, calculated (isolated molecules, 298.15 K, from a machine-learned potential, ±2 kJ/mol)

radical: anion, electron affinity (kJ/mol)
[C]#Cc1ccc(C(=O)OC)cn1: [C-]#Cc1ccc(C(=O)OC)cn1, 355.3